# Computed electron affinities of radicals (isolated molecules, 298.15 K, ±2 kJ/mol)

radical                anion                   electron affinity (kJ/mol)
[NH]CC(CCl)CCC(F)(F)F  [NH-]CC(CCl)CCC(F)(F)F  139